Conformers, calculated (gas phase, atoms numbered as in the SMILES, hydrogens last, ±0.004 eV)

CC[C@@]1(F)CC[C@H](C(C)(C)C)c2c(P(C)C)cnnc21

conformer: shape, ΔE (eV)
1: C1-C2-C3-F4 -175°; C6-C7-C8-C9 57°; C12-C13-P14-C15 123°, 0.000
2: C1-C2-C3-F4 -60°; C6-C7-C8-C9 58°; C12-C13-P14-C15 124°, 0.026
3: C1-C2-C3-F4 -180°; C6-C7-C8-C9 160°; C12-C13-P14-C15 125°, 0.034
4: C1-C2-C3-F4 -175°; C6-C7-C8-C9 -63°; C12-C13-P14-C15 176°, 0.044
5: C1-C2-C3-F4 -179°; C6-C7-C8-C9 157°; C12-C13-P14-C15 73°, 0.050

CC(=O)C/C=N/C[S@@](C)=O

1: C1-C2-C4-C5 64°; C2-C4-C5-N6 -118°; C5-N6-C7-S8 -87°; N6-C7-S8-C9 -59°, 0.000
2: C1-C2-C4-C5 -174°; C2-C4-C5-N6 124°; C5-N6-C7-S8 -84°; N6-C7-S8-C9 -58°, 0.041
3: C1-C2-C4-C5 174°; C2-C4-C5-N6 125°; C5-N6-C7-S8 -83°; N6-C7-S8-C9 -59°, 0.041
4: C1-C2-C4-C5 83°; C2-C4-C5-N6 -1°; C5-N6-C7-S8 -79°; N6-C7-S8-C9 -55°, 0.059
5: C1-C2-C4-C5 -88°; C2-C4-C5-N6 104°; C5-N6-C7-S8 -82°; N6-C7-S8-C9 -59°, 0.069